# Calculated tautomers (gas phase, 298.15 K, machine-learned potential, ±0.5 kcal/mol)

tautomer A              tautomer B              ΔH (A to B) (kcal/mol)  ΔG (A to B) (kcal/mol)  B at equilibrium (%)
NC(=O)CC=CC(=O)CC(N)=O  NC(=O)C=CCC(O)=CC(N)=O  2.4                     2.2                     2
NC(=O)CC=CC(=O)CC(N)=O  NC(=O)C=C(O)C=CC=C(N)O  15.2                    14.9                    <1
NC(=O)CC=CC(=O)CC(N)=O  NC(=O)CC(=O)C=CC=C(N)O  14.0                    14.7                    <1
NC(=O)CC=CC(=O)CC(N)=O  N=C(O)CC=CC(=O)CC(N)=O  13.1                    13.0                    <1